Tautomeric equilibria (calculated, isolated molecules, 298.15 K, ±0.5 kcal/mol):

tautomer A	tautomer B	ΔH (A to B) (kcal/mol)	ΔG (A to B) (kcal/mol)
O=[N+]([O-])N1CC(CO)C=C1O	O=C1CC(CO)CN1[N+](=O)[O-]	-13.5	-14.4